# Effects of one substituent (calculated, gas phase, 298.15 K, ±0.03 eV)

## Bond dissociation enthalpy

| substituent | molecule | product | bond dissociation enthalpy (eV) |
| --- | --- | --- | --- |
| amino | Nc1cccc2ccc(Cc3ccccc3)cc12 | Nc1cccc2c[c]c(Cc3ccccc3)cc12 + [H] | 4.879 |
| methyl | Cc1cccc2ccc(Cc3ccccc3)cc12 | Cc1cccc2c[c]c(Cc3ccccc3)cc12 + [H] | 4.880 |
| H | c1ccc(Cc2ccc3ccccc3c2)cc1 | [c]1cc2ccccc2cc1Cc1ccccc1 + [H] | 4.882 |
| mercapto | Sc1cccc2ccc(Cc3ccccc3)cc12 | Sc1cccc2c[c]c(Cc3ccccc3)cc12 + [H] | 4.891 |
| chloro | Clc1cccc2ccc(Cc3ccccc3)cc12 | Clc1cccc2c[c]c(Cc3ccccc3)cc12 + [H] | 4.894 |
| hydroxy | Oc1cccc2ccc(Cc3ccccc3)cc12 | Oc1cccc2c[c]c(Cc3ccccc3)cc12 + [H] | 4.900 |
| fluoro | Fc1cccc2ccc(Cc3ccccc3)cc12 | Fc1cccc2c[c]c(Cc3ccccc3)cc12 + [H] | 4.907 |
| bromo | Brc1cccc2ccc(Cc3ccccc3)cc12 | Brc1cccc2c[c]c(Cc3ccccc3)cc12 + [H] | 4.912 |

## Proton affinity

| substituent | molecule | product | proton affinity (eV) |
| --- | --- | --- | --- |
| cyano | N#Cc1cnc(CO)cn1 | N#Cc1cnc(CO)c[nH+]1 | 8.758 |
| methylsulfonyl | CS(=O)(=O)c1cnc(CO)cn1 | CS(=O)(=O)c1cnc(CO)c[nH+]1 | 9.073 |
| bromo | OCc1cnc(Br)cn1 | OCc1c[nH+]c(Br)cn1 | 9.107 |
| formyl | O=Cc1cnc(CO)cn1 | O=Cc1cnc(CO)c[nH+]1 | 9.159 |
| H | OCc1cnccn1 | OCc1c[nH+]ccn1 | 9.293 |
| methoxy | COc1cnc(CO)cn1 | COc1cnc(CO)c[nH+]1 | 9.366 |
| acetoxy | CC(=O)Oc1cnc(CO)cn1 | CC(=O)Oc1cnc(CO)c[nH+]1 | 9.461 |
| ethyl | CCc1cnc(CO)cn1 | CCc1cnc(CO)c[nH+]1 | 9.518 |
| hydroxymethyl | OCc1cnc(CO)cn1 | OCc1c[nH+]c(CO)cn1 | 9.596 |
| phenyl | OCc1cnc(-c2ccccc2)cn1 | OCc1c[nH+]c(-c2ccccc2)cn1 | 9.605 |
| tert-butyl | CC(C)(C)c1cnc(CO)cn1 | CC(C)(C)c1cnc(CO)c[nH+]1 | 9.628 |
| dimethylamino | CN(C)c1cnc(CO)cn1 | CN(C)c1cnc(CO)c[nH+]1 | 9.807 |